Computed forces (kJ/mol/nm, ±9) and positions (nm), distorted molecules. Atoms in the order of the SMILES, hydrogens last

**OB(O)C=C=CC(F)(F)F**

Energy above the relaxed shape: 26.8 kJ/mol

atom Fx Fy Fz x y z
O1 -586 915 1092 0.1343 -0.2170 -0.2254
B2 908 -960 -358 0.0781 -0.1079 -0.1600
O3 859 -2127 -2424 0.0235 -0.0073 -0.2295
C4 741 -2222 -919 0.0898 -0.1030 -0.0054
C5 -845 3092 2205 0.0452 -0.0043 0.0609
C6 -584 -3047 -1333 0.0039 0.1051 0.1267
C7 606 612 159 -0.1376 0.1146 0.1727
F8 -415 -144 -38 -0.1931 0.2235 0.1171
F9 50 279 159 -0.2114 0.0081 0.1427
F10 -291 -282 -125 -0.1409 0.1353 0.3056
H11 -30 2 -626 0.1217 -0.2095 -0.3191
H12 -1188 2427 1796 -0.0098 0.0615 -0.1810
H13 -108 302 112 0.1341 -0.1901 0.0434
H14 884 1153 299 0.0665 0.1857 0.1467

**C#CC[SiH2]CC(=C)C**

Energy above the relaxed shape: 360.6 kJ/mol

atom Fx Fy Fz x y z
C1 201 8525 4211 -0.0210 0.3303 -0.0688
C2 -343 -3406 -2198 -0.0303 0.2287 -0.1202
C3 -3583 -4629 -1336 -0.0232 0.1074 -0.1810
Si4 1053 -2410 -3286 0.1070 0.0001 -0.1146
C5 -4212 1268 2805 0.1012 -0.0138 0.0585
C6 -2045 5411 1073 -0.0251 -0.0995 0.1102
C7 5724 -1602 -1510 -0.1436 -0.0205 0.1397
C8 -8735 2030 -10185 -0.0125 -0.2455 0.1325
H9 156 -1602 -665 -0.0248 0.4316 -0.0228
H10 69 220 529 -0.0248 0.1062 -0.2916
H11 2405 1635 -828 -0.1262 0.0402 -0.1495
H12 356 205 -219 0.2386 0.0518 -0.1504
H13 105 1670 902 0.0927 -0.1455 -0.1892
H14 -718 -1394 -567 0.1070 0.0932 0.1018
H15 3610 -1918 1301 0.1789 -0.0558 0.1039
H16 -2778 -1609 1018 -0.2279 -0.0692 0.1639
H17 308 31 -384 -0.1468 0.0873 0.1389
H18 2794 146 689 -0.1263 -0.2821 0.1373
H19 6241 -2940 5845 0.0568 -0.2734 0.1858
H20 -608 368 2805 0.0189 -0.2812 0.0159

**CSCC(=O)/N=C/C(F)F**

Energy above the relaxed shape: 514.0 kJ/mol

atom Fx Fy Fz x y z
C1 6027 6379 -8596 -0.1206 0.1641 0.2077
S2 1769 820 222 -0.1756 0.1051 0.0314
C3 3706 938 15994 -0.0257 0.1649 -0.0810
C4 -11304 -6115 -13065 0.0927 0.0864 -0.0298
O5 10582 3536 11593 0.1613 0.1097 0.0479
N6 631 3902 1995 0.0931 -0.0562 -0.1140
C7 1258 -1593 -2974 0.0563 -0.1529 -0.0430
C8 2553 -1407 334 0.0649 -0.2757 -0.1309
F9 -907 1096 -739 0.1381 -0.3778 -0.0599
F10 -956 -869 -824 -0.0589 -0.3196 -0.1418
H11 -7615 -2450 5670 -0.1956 0.1410 0.2535
H12 -600 -2904 712 -0.1069 0.2852 0.1923
H13 1769 -1279 882 -0.0264 0.1289 0.2274
H14 -4667 -3352 -14683 -0.0522 0.1444 -0.1592
H15 -178 2781 62 0.0005 0.2597 -0.0533
H16 -261 400 1168 0.0206 -0.1687 0.0551
H17 -1808 116 2249 0.1260 -0.2661 -0.2336

**CO/C(Cc1ccco1)=N\CC(C)=O**

Energy above the relaxed shape: 56.2 kJ/mol

atom Fx Fy Fz x y z
C1 -45 16 -10 0.0501 -0.2343 -0.0104
O2 35 -84 -92 0.1026 -0.1031 -0.0281
C3 355 358 -409 0.0918 -0.0124 0.0722
C4 -25 43 0 0.0127 -0.0473 0.1950
C5 15 -12 23 -0.1336 -0.0447 0.1665
C6 8 15 -37 -0.2083 0.0156 0.0708
C7 -30 21 -25 -0.3444 -0.0200 0.0989
C8 -1 -25 23 -0.3412 -0.0986 0.2089
O9 -14 -4 11 -0.2129 -0.1155 0.2519
N10 737 919 -65 0.1451 0.1023 0.0622
C11 -5182 -7751 -936 0.2198 0.1422 -0.0603
C12 603 874 261 0.1172 0.1606 -0.1771
C13 -87 -177 -139 0.1834 0.2007 -0.3064
O14 401 -248 167 -0.0029 0.1517 -0.1664
H15 0 -8 -6 0.0656 -0.2848 -0.1051
H16 11 -14 14 0.1036 -0.2878 0.0679
H17 42 -3 -6 -0.0565 -0.2314 0.0122
H18 4 11 -10 0.0398 -0.1459 0.2330
H19 -8 -6 -2 0.0388 0.0263 0.2708
H20 -3 -3 8 -0.1699 0.0766 -0.0092
H21 18 -5 10 -0.4323 0.0094 0.0443
H22 -1 4 -3 -0.4167 -0.1485 0.2667
H23 -192 1263 309 0.2779 0.0502 -0.0951
H24 3361 4773 939 0.2751 0.2198 -0.0483
H25 -6 6 37 0.2480 0.2871 -0.2908
H26 -1 15 -50 0.1079 0.2236 -0.3808
H27 2 21 -12 0.2464 0.1191 -0.3420